Proton affinities (calculated, gas phase, 298.15 K, from a machine-learned potential, ±2 kJ/mol):

CS(=O)CC(=O)SCOC(F)(F)F:

ion formed: atom; proton affinity (kJ/mol)
CS(=[OH+])CC(=O)SCOC(F)(F)F: O; 873

CC(=O)N=CCc1ccccc1:

CC(=O)[NH+]=CCc1ccccc1: N; 925
CC(=[OH+])N=CCc1ccccc1: O; 892

C=Cc1cc(C(C)C)no1:

C=Cc1cc(C(C)C)[nH+]o1: N; 900